Computed bond strengths (isolated molecules, 298.15 K, ±2 kJ/mol)

CS(=O)(=O)c1cnns1:

bond,radicals formed,bond dissociation enthalpy (kJ/mol)
C-S,[CH3] + O=[S](=O)c1cnns1,309
C-S,C[S](=O)=O + [c]1cnns1,346
C-H,[CH2]S(=O)(=O)c1cnns1 + [H],437
C-H,CS(=O)(=O)c1[c]nns1 + [H],494

CS(=O)(=O)c1cnoc1:

bond,radicals formed,bond dissociation enthalpy (kJ/mol)
C-S,[CH3] + O=[S](=O)c1cnoc1,308
C-S,C[S](=O)=O + [c]1cnoc1,368
C-H,[CH2]S(=O)(=O)c1cnoc1 + [H],437
C-H,CS(=O)(=O)c1[c]noc1 + [H],497
C-H,CS(=O)(=O)c1[c]onc1 + [H],504